**Computed bond dissociation enthalpy by substituent (gas phase, 298.15 K, machine-learned potential, ±0.5 kcal/mol)**

| substituent | molecule | product | bond dissociation enthalpy (kcal/mol) |
| --- | --- | --- | --- |
| formyl | COC(C)CCC=O | COC(C)C[CH]C=O + [H] | 91.1 |
| carboxy | COC(C)CCC(=O)O | COC(C)C[CH]C(=O)O + [H] | 94.5 |
| chloro | COC(C)CCCl | COC(C)C[CH]Cl + [H] | 98.2 |
| methyl | CCCC(C)OC | C[CH]CC(C)OC + [H] | 98.8 |
| aminomethyl | COC(C)CCCN | COC(C)C[CH]CN + [H] | 98.9 |
| tert-butyl | COC(C)CCC(C)(C)C | COC(C)C[CH]C(C)(C)C + [H] | 99.2 |
| bromo | COC(C)CCBr | COC(C)C[CH]Br + [H] | 99.7 |
| trifluoromethyl | COC(C)CCC(F)(F)F | COC(C)C[CH]C(F)(F)F + [H] | 102.1 |

| substituent | molecule | product | bond dissociation enthalpy (kcal/mol) |
| --- | --- | --- | --- |
| ethynyl | C#CCC(=O)COC | C#C[CH2] + COC[C]=O | 71.1 |
| methoxy | COCC(=O)COC | [CH2]OC + COC[C]=O | 78.0 |
| methoxycarbonyl | COCC(=O)CC(=O)OC | COC[C]=O + [CH2]C(=O)OC | 79.7 |
| nitrooxy | COCC(=O)CO[N+](=O)[O-] | COC[C]=O + [CH2]O[N+](=O)[O-] | 81.9 |
| acetoxy | COCC(=O)COC(C)=O | COC[C]=O + [CH2]OC(C)=O | 82.2 |
| isopropyl | COCC(=O)CC(C)C | COC[C]=O + [CH2]C(C)C | 84.2 |
| hydroxymethyl | COCC(=O)CCO | COC[C]=O + [CH2]CO | 86.4 |
| phosphonooxy | COCC(=O)COP(=O)(O)O | COC[C]=O + [CH2]OP(=O)(O)O | 86.6 |

| substituent | molecule | product | bond dissociation enthalpy (kcal/mol) |
| --- | --- | --- | --- |
| benzyl | C#CCNS(=O)(=O)CCc1ccccc1 | C#C[CH]NS(=O)(=O)CCc1ccccc1 + [H] | 82.2 |
| methylsulfonyl | C#CCNS(=O)(=O)CS(C)(=O)=O | C#C[CH]NS(=O)(=O)CS(C)(=O)=O + [H] | 83.6 |
| ethynyl | C#CCNS(=O)(=O)CC#C | C#C[CH]NS(=O)(=O)CC#C + [H] | 84.7 |
| fluoro | C#CCNS(=O)(=O)CF | C#C[CH]NS(=O)(=O)CF + [H] | 84.9 |
| methylthio | C#CCNS(=O)(=O)CSC | C#C[CH]NS(=O)(=O)CSC + [H] | 84.9 |
| carbamoyl | C#CCNS(=O)(=O)CC(N)=O | C#C[CH]NS(=O)(=O)CC(N)=O + [H] | 85.0 |
| bromo | C#CCNS(=O)(=O)CBr | C#C[CH]NS(=O)(=O)CBr + [H] | 85.0 |
| trifluoromethyl | C#CCNS(=O)(=O)CC(F)(F)F | C#C[CH]NS(=O)(=O)CC(F)(F)F + [H] | 85.3 |